Calculated conformers of Clc1cccc(Cc2cnn[nH]2)c1 (isolated molecules, atoms numbered as in the SMILES, hydrogens last, machine-learned potential, ±0.1 kcal/mol)

conformer  shape                               energy above the lowest (kcal/mol)
1          C5-C6-C7-C8 69°; C6-C7-C8-C9 -143°  0.00
2          C5-C6-C7-C8 104°; C6-C7-C8-C9 149°  0.12
3          C5-C6-C7-C8 74°; C6-C7-C8-C9 5°     0.79